Vibrations of CN(C)c1nc([N+](=O)[O-])cs1, C5H7N3O2S (computed, isolated molecules, harmonic)

Vibrational wavenumbers, cm⁻¹: 50, 70, 123, 132, 152, 180, 192, 273, 294, 343, 389, 446, 517, 547, 577, 638, 721, 726, 793, 802, 873, 933, 990, 1089, 1106, 1129, 1167, 1177, 1293, 1351, 1382, 1398, 1451, 1468, 1492, 1502, 1508, 1517, 1558, 1603, 1609, 3005, 3021, 3092, 3117, 3140, 3169, 3289
Zero-point energy: 343 kJ/mol
Entropy at 298.15 K (vibrations below 60 cm^-1 counted as 60): 433.7 J/(mol K)
Rotational constants (GHz): 1.978, 0.644, 0.490